# Electron affinities of radicals (computed, gas phase, 298.15 K, machine-learned potential, ±0.02 eV)

radical: anion; electron affinity (eV)
- CON1CCOC([NH])C1: CON1CCOC([NH-])C1; 1.442